**Reaction enthalpies from bond strengths (calculated, gas phase, 298.15 K, bond dissociation enthalpies in kcal/mol, ±0.6 kcal/mol)**

O=[N+]([O-])CC(O)Cc1ccccc1 + OO (hydrogen peroxide) → O (water) + O=[N+]([O-])CC(O)(O)Cc1ccccc1; broken H-C in O=[N+]([O-])CC(O)Cc1ccccc1 93.4, O-O in OO (hydrogen peroxide) 50.1; formed H-O in O (water) 118.6, C-O in O=[N+]([O-])CC(O)(O)Cc1ccccc1 98.5; ΔH 143.5 - 217.1 = -73.6 kcal/mol